Calculated enthalpies of isomers (isolated molecules, 298.15 K):

**C14H17N7S (±4 kJ/mol)**

isomer,ΔH relative to the lowest isomer listed (kJ/mol)
CS[C@@H]1Cc2ncnnc2[C@@H](N(C)C)N1C#Cc1cc[nH]n1,336.9
c1ncc2ncc(/N=N/[C@@H]3CCN[C@@H]4CCSC[C@@H]34)nc2n1,71.0
CN(C)c1cc2cc(CCCc3nnns3)nc(N)c2cn1,0.0

**C4H8N2O4 (±1.9 kJ/mol)**

isomer,ΔH relative to the lowest isomer listed (kJ/mol)
O=[N+]([O-])CCCC[N+](=O)[O-],295.1
CC(=O)NCCO[N+](=O)[O-],130.4
COC(=O)CCN[N+](=O)[O-],79.6
NC(=O)[C@@H](CO)C[N+](=O)[O-],0.0

**C17H18N4S (±4 kJ/mol)**

isomer,ΔH relative to the lowest isomer listed (kJ/mol)
C(=C/[C@@H]1CCC[C@@H]2C[C@@H]21)/c1nnncc1Sc1ccccn1,326.9
C(=C\C1CCCCCC1)/c1cccc2c1nnc1snnc12,205.0
c1cc(C[C@@H]2CCNCCS2)c2cnc3cncnc3c2c1,0.0

**C10H19N3O (±1 kJ/mol)**

isomer,ΔH relative to the lowest isomer listed (kJ/mol)
C1CC[C@@H]2C[C@H]3NCN[C@@H]3N[C@@H]2OC1,36.8
C1CC[C@@H]2C[C@@H]3NCN[C@H]3N[C@@H]2OC1,5.1
C1CC[C@@H]2C[C@@H]3NCN[C@@H]3N[C@H]2OC1,0.9
C1CC[C@@H]2C[C@@H]3NCN[C@@H]3N[C@@H]2OC1,0.0